Relaxed molecules: calculated positions (Å); atoms in the order of the SMILES, hydrogens last

**C[S@](=O)/C(CCO)=N\O**

atom	x (Å)	y (Å)	z (Å)
C1	0.543	0.227	2.084
S2	0.174	-1.248	1.125
O3	1.439	-1.651	0.443
C4	-0.830	-0.445	-0.160
C5	-0.270	-0.400	-1.547
C6	0.699	0.759	-1.769
O7	1.740	0.804	-0.816
N8	-2.020	-0.039	0.053
O9	-2.382	-0.181	1.400
H10	1.060	0.933	1.438
H11	1.184	-0.106	2.896
H12	-0.390	0.628	2.471
H13	-1.105	-0.308	-2.242
H14	0.243	-1.342	-1.744
H15	0.159	1.703	-1.691
H16	1.100	0.681	-2.783
H17	1.958	-0.105	-0.555
H18	-3.303	0.090	1.398

**CC#CCC#CCC(C)=O**

atom	x (Å)	y (Å)	z (Å)
C1	0.411	2.752	-2.698
C2	-0.094	2.440	-1.364
C3	-0.507	2.183	-0.261
C4	-1.003	1.860	1.080
C5	-0.755	0.461	1.437
C6	-0.538	-0.693	1.709
C7	-0.262	-2.104	1.962
C8	0.089	-2.891	0.700
C9	0.954	-2.205	-0.320
O10	-0.303	-4.026	0.569
H11	-0.399	2.761	-3.425
H12	1.145	2.014	-3.013
H13	0.888	3.731	-2.708
H14	-0.524	2.513	1.813
H15	-2.074	2.063	1.132
H16	-1.107	-2.598	2.437
H17	0.593	-2.194	2.637
H18	1.256	-2.918	-1.080
H19	0.401	-1.382	-0.771
H20	1.828	-1.767	0.162

**O=C(CC(=O)C(=O)O)Cc1ccccc1**

atom	x (Å)	y (Å)	z (Å)
O1	1.369	1.332	-1.811
C2	0.537	0.781	-1.127
C3	0.287	-0.714	-1.296
C4	0.514	-1.075	-2.730
O5	1.363	-1.825	-3.149
C6	-0.442	-0.409	-3.733
O7	-1.348	0.294	-3.382
O8	-0.169	-0.712	-4.996
C9	-0.280	1.504	-0.083
C10	-0.226	0.806	1.251
C11	0.961	0.809	1.985
C12	1.041	0.143	3.202
C13	-0.068	-0.537	3.699
C14	-1.253	-0.545	2.974
C15	-1.330	0.123	1.756
H16	0.981	-1.270	-0.666
H17	-0.735	-0.962	-1.007
H18	0.605	-1.298	-4.979
H19	0.096	2.523	-0.021
H20	-1.308	1.535	-0.451
H21	1.824	1.340	1.602
H22	1.964	0.157	3.764
H23	-0.007	-1.054	4.646
H24	-2.119	-1.067	3.356
H25	-2.257	0.120	1.195